Conformers of C1C[C@H]2CSCS[C@H]2C1, computed (isolated molecules, atoms numbered as in the SMILES, hydrogens last, from a machine-learned potential, ±0.004 eV):

{"conformer": "1", "shape": "C2 on C3 axial; C9 on C8 equatorial", "delta_e_ev": 0.000}
{"conformer": "2", "shape": "differs in other angles", "delta_e_ev": 0.060}
{"conformer": "3", "shape": "differs in other angles", "delta_e_ev": 0.095}